**Enthalpies of isomers (computed, gas phase, 298.15 K)**

**C8H14BN3O5S2 (±0.3 kcal/mol)**

isomer,ΔH relative to the lowest isomer listed (kcal/mol)
CCO[C@@H]1CC[C@H]1S(=O)(=O)Nc1nsnc1B(O)O,0.0
CCO[C@@H]1CC[C@@H]1S(=O)(=O)Nc1nsnc1B(O)O,1.9

**C4H10ClNO2 (±0.18 kcal/mol)**

isomer,ΔH relative to the lowest isomer listed (kcal/mol)
NCC[C@@H](O)[C@H](O)Cl,1.1
NCC[C@@H](O)[C@@H](O)Cl,0.0

**C6H6N2OS (±0.5 kcal/mol)**

isomer,ΔH relative to the lowest isomer listed (kcal/mol)
C#C[C@@H](C)c1onnc1S,96.1
CC(=O)c1nccc(S)n1,16.8
C=Cc1csc(C(N)=O)n1,8.5
O=CCSc1ncccn1,25.3
C#CCc1nnsc1OC,90.6
NC(=O)c1ccc(S)nc1,0.0

**C9H16O (±0.2 kcal/mol)**

isomer,ΔH relative to the lowest isomer listed (kcal/mol)
C1CC[C@@H]2COC[C@@H]2CC1,0.3
C1CC[C@@H]2COC[C@H]2CC1,0.0